# Electron affinities of radicals, computed (gas phase, 298.15 K, machine-learned potential, ±2 kJ/mol)

| radical | anion | electron affinity (kJ/mol) |
| --- | --- | --- |
| [N-]=[N+]=CC1CCC[C](C(N)=O)C1 | [N-]=[N+]=CC1CCC[C-](C(N)=O)C1 | 153.7 |
| [N-]=[N+]=CC1CCCC(C([NH])=O)C1 | [N-]=[N+]=CC1CCCC(C([NH-])=O)C1 | 294.6 |
| [O]N=C(Cl)CC(F)F | [O-]N=C(Cl)CC(F)F | 229.7 |
| [C]#CCC(=O)c1cccc(O)c1 | [C-]#CCC(=O)c1cccc(O)c1 | 333.1 |
| C#C[CH]C(=O)c1cccc(O)c1 | C#C[CH-]C(=O)c1cccc(O)c1 | 230.0 |
| C#CCC(=O)c1cccc([O])c1 | C#CCC(=O)c1cccc([O-])c1 | 263.5 |
| C[C](CC=O)C(=O)O | C[C-](CC=O)C(=O)O | 194.1 |
| CC([CH]C=O)C(=O)O | CC([CH-]C=O)C(=O)O | 282.8 |
| CC(CC=O)C([O])=O | CC(CC=O)C(=O)[O-] | 358.5 |